# Computed conformers (gas phase, atoms numbered as in the SMILES, hydrogens last, ±0.4 kJ/mol)

## NC(=O)[C@@H]1C[C@](Cl)(S(=O)(=O)c2ccnnc2)[C@@H]2C[C@@](Cl)(C(N)=O)[C@@H]21

conformer	shape	ΔE (kJ/mol)
1	H25-N1-C2-O3 -6°; N1-C2-C4-C5 -29°; C5-C6-S8-O9 -60°; C6-S8-C11-C12 90°; C18-C19-C21-N22 164°; hydrogen bond N22-H···O3 2.04 Å	0.00
2	H25-N1-C2-O3 -171°; N1-C2-C4-C5 -30°; C5-C6-S8-O9 -40°; C6-S8-C11-C12 99°; C18-C19-C21-N22 163°; hydrogen bond N22-H···O3 2.03 Å	1.59
3	H25-N1-C2-O3 -170°; N1-C2-C4-C5 -29°; C5-C6-S8-O9 -39°; C6-S8-C11-C12 -90°; C18-C19-C21-N22 163°; hydrogen bond N22-H···O3 2.03 Å	4.07

## CC(=O)[C@@H](O)[C@@H](O)Cc1cccs1

conformer	shape	ΔE (kJ/mol)
1	C1-C2-C4-O5 175°; C2-C4-O5-H18 2°; C2-C4-C6-O7 67°; C4-C6-O7-H20 79°; C4-C6-C8-C9 -62°; hydrogen bond O5-H···O3 1.92 Å	0.00
2	C1-C2-C4-O5 174°; C2-C4-O5-H18 3°; C2-C4-C6-O7 66°; C4-C6-O7-H20 166°; C4-C6-C8-C9 -177°; hydrogen bond O5-H···O3 1.92 Å	0.69
3	C1-C2-C4-O5 177°; C2-C4-O5-H18 0°; C2-C4-C6-O7 178°; C4-C6-O7-H20 49°; C4-C6-C8-C9 83°; hydrogen bond O5-H···O3 1.96 Å; hydrogen bond O7-H···O5 2.22 Å	3.75
4	C1-C2-C4-O5 180°; C2-C4-O5-H18 -7°; C2-C4-C6-O7 -49°; C4-C6-O7-H20 -55°; C4-C6-C8-C9 55°; hydrogen bond O5-H···O3 1.93 Å	5.89
5	C1-C2-C4-O5 170°; C2-C4-O5-H18 23°; C2-C4-C6-O7 -174°; C4-C6-O7-H20 45°; C4-C6-C8-C9 -61°; hydrogen bond O5-H···O3 2.11 Å; hydrogen bond O7-H···O5 2.19 Å	6.71

## COCc1c(Br)cc(O[C@@H](N)SCN)c([Si](C)(C)C)c1CN

conformer	shape	ΔE (kJ/mol)
1	C1-O2-C3-C4 -178°; O2-C3-C4-C5 94°; C7-C8-O9-C10 12°; C8-O9-C10-N11 69°; O9-C10-N11-H30 -64°	0.00
2	C1-O2-C3-C4 180°; O2-C3-C4-C5 111°; C7-C8-O9-C10 -52°; C8-O9-C10-N11 -34°; O9-C10-N11-H30 -57°	2.51
3	C1-O2-C3-C4 -177°; O2-C3-C4-C5 93°; C7-C8-O9-C10 -17°; C8-O9-C10-N11 83°; O9-C10-N11-H30 55°; hydrogen bond N11-H···N14 2.26 Å	8.14
4	C1-O2-C3-C4 69°; O2-C3-C4-C5 73°; C7-C8-O9-C10 31°; C8-O9-C10-N11 61°; O9-C10-N11-H30 -66°	10.36
5	C1-O2-C3-C4 72°; O2-C3-C4-C5 -113°; C7-C8-O9-C10 71°; C8-O9-C10-N11 149°; O9-C10-N11-H30 74°; hydrogen bond N11-H···N14 2.23 Å	11.15

## NC(=O)C[C@@H](Cl)c1cccs1

conformer	shape	ΔE (kJ/mol)
1	H12-N1-C2-O3 9°; N1-C2-C4-C5 117°; C2-C4-C5-Cl6 175°; C4-C5-C7-C8 108°	0.00
2	H12-N1-C2-O3 -166°; N1-C2-C4-C5 -132°; C2-C4-C5-Cl6 67°; C4-C5-C7-C8 121°	1.52
3	H12-N1-C2-O3 6°; N1-C2-C4-C5 126°; C2-C4-C5-Cl6 172°; C4-C5-C7-C8 -78°	4.76
4	H12-N1-C2-O3 9°; N1-C2-C4-C5 116°; C2-C4-C5-Cl6 174°; C4-C5-C7-C8 -71°	4.87

19
NC(=O)C[C@@H](Cl)c1cccs1 conformer 1, 0.00 kJ/mol
N 2.132 -0.468 1.156
C 1.246 -1.404 0.728
O 1.519 -2.238 -0.113
C -0.126 -1.357 1.376
C -1.160 -1.059 0.295
Cl -2.800 -1.152 1.027
C -0.938 0.259 -0.363
C -0.483 0.463 -1.635
C -0.255 1.836 -1.926
C -0.538 2.644 -0.864
S -1.089 1.748 0.490
H 3.000 -0.394 0.655
H 1.816 0.326 1.680
H -0.187 -0.606 2.163
H -0.328 -2.335 1.808
H -1.119 -1.837 -0.463
H -0.304 -0.348 -2.326
H 0.093 2.205 -2.878
H -0.480 3.717 -0.810

19
NC(=O)C[C@@H](Cl)c1cccs1 conformer 2, 1.52 kJ/mol
N 2.861 -2.107 -1.046
C 2.408 -1.166 -0.178
O 3.144 -0.527 0.547
C 0.902 -0.994 -0.117
C 0.536 0.478 -0.203
Cl 0.971 1.072 -1.855
C -0.892 0.762 0.098
C -1.367 1.581 1.085
C -2.787 1.607 1.145
C -3.359 0.807 0.198
S -2.183 0.023 -0.768
H 2.265 -2.457 -1.771
H 3.856 -2.170 -1.175
H 0.573 -1.369 0.854
H 0.384 -1.559 -0.893
H 1.168 1.040 0.480
H -0.718 2.142 1.740
H -3.354 2.192 1.851
H -4.406 0.644 0.009

19
NC(=O)C[C@@H](Cl)c1cccs1 conformer 3, 4.76 kJ/mol
N 2.587 -0.536 -0.006
C 2.001 0.684 -0.080
O 2.229 1.576 0.715
C 1.042 0.889 -1.237
C -0.302 1.365 -0.692
Cl -1.344 1.828 -2.078
C -0.978 0.324 0.143
C -1.678 -0.778 -0.268
C -2.114 -1.585 0.817
C -1.734 -1.079 2.028
S -0.849 0.373 1.856
H 3.164 -0.731 0.793
H 2.273 -1.297 -0.575
H 0.897 -0.017 -1.825
H 1.462 1.661 -1.881
H -0.144 2.273 -0.116
H -1.894 -0.982 -1.305
H -2.689 -2.491 0.704
H -1.930 -1.479 3.008

19
NC(=O)C[C@@H](Cl)c1cccs1 conformer 4, 4.87 kJ/mol
N -1.512 -1.395 1.390
C -1.638 -0.044 1.328
O -2.673 0.509 1.013
C -0.397 0.753 1.684
C 0.059 1.527 0.450
Cl 1.421 2.600 0.919
C 0.471 0.618 -0.664
C 1.587 -0.169 -0.751
C 1.602 -0.968 -1.925
C 0.493 -0.773 -2.701
S -0.563 0.380 -2.012
H -2.274 -1.944 1.034
H -0.605 -1.817 1.447
H 0.417 0.120 2.036
H -0.666 1.455 2.470
H -0.745 2.184 0.127
H 2.379 -0.150 -0.017
H 2.398 -1.647 -2.187
H 0.248 -1.238 -3.640